Tautomers (calculated, gas phase, 298.15 K, ±0.6 kcal/mol)

tautomer A	tautomer B	ΔH (A to B) (kcal/mol)	ΔG (A to B) (kcal/mol)
N#Cc1ccc(C(O)CC(=O)CS)cc1	N#Cc1ccc(C(O)C=C(O)CS)cc1	10.4	10.6
N#Cc1ccc(C(O)CC(=O)CS)cc1	N#Cc1ccc(C(O)CC(O)=CS)cc1	7.2	7.4
N#Cc1ccc(C(O)CC(=O)CS)cc1	N#Cc1ccc(C(O)CC(O)C=S)cc1	13.6	15.4
COCCC(=O)C=C(O)CF	COCCC(=O)CC(=O)CF	2.8	2.0
COCCC(=O)C=C(O)CF	COCCC(=O)CC(O)=CF	13.2	12.6
COCCC(=O)C=C(O)CF	COCC=C(O)CC(=O)CF	12.1	11.1
COCCC(=O)C=C(O)CF	COCCC(O)=CC(=O)CF	0.0	-0.5
C=CC1CC(C(C)(C)C)CCC1=O	CC=C1CC(C(C)(C)C)CC=C1O	3.5	3.5
C=CC1CC(C(C)(C)C)CCC1=O	CC=C1CC(C(C)(C)C)CCC1=O	-3.6	-4.0
C=CC1CC(C(C)(C)C)CCC1=O	C=CC1=C(O)CCC(C(C)(C)C)C1	4.1	4.5
C=CC1CC(C(C)(C)C)CCC1=O	C=CC1CC(C(C)(C)C)CC=C1O	8.7	9.2
C=CCNC(=O)OCCC	C=CCN=C(O)OCCC	19.0	19.3
COCC#CCC(=O)OC	COCC#CC=C(O)OC	17.1	17.6
CC(=O)C1(P(C)C)CCCC([N+](=O)[O-])C1	C=C(O)C1(P(C)C)CCCC(=[N+]([O-])O)C1	23.0	23.7
CC(=O)C1(P(C)C)CCCC([N+](=O)[O-])C1	CC(=O)C1(P(C)C)CCCC(=[N+]([O-])O)C1	10.9	11.1
CC(=O)C1(P(C)C)CCCC([N+](=O)[O-])C1	C=C(O)C1(P(C)C)CCCC([N+](=O)[O-])C1	13.6	14.1
CC(=O)c1cc(S)ccn1	C=C(O)c1cc(S)ccn1	8.4	9.2
CC(=O)c1cc(S)ccn1	C=C(O)C1=NC=CC(=S)C1	30.7	31.5
CC(=O)c1cc(S)ccn1	CC(=O)c1cc(=S)cc[nH]1	4.2	4.8
CC(=O)c1cc(S)ccn1	C=C(O)c1cc(=S)cc[nH]1	18.1	19.0
O=C(O)CC(O)(O)Oc1ccccc1	OC(O)=CC(O)(O)Oc1ccccc1	24.5	24.5
CCOC(=O)CC(C)(C)C	CCOC(O)=CC(C)(C)C	27.8	27.4
COC(=O)c1ccc2c(C(C)=O)c[nH]c2c1	C=C(O)C1=C2C=CC(C(=O)OC)C=C2N=C1	48.6	48.9
COC(=O)c1ccc2c(C(C)=O)c[nH]c2c1	C=C(O)c1c[nH]c2cc(C(=O)OC)ccc12	13.7	14.2
COC(=O)c1ccc2c(C(C)=O)c[nH]c2c1	C=C(O)C1=c2ccc(=C(O)OC)cc2N=C1	56.1	56.5
COC(=O)c1ccc2c(C(C)=O)c[nH]c2c1	COC(=O)c1ccc2c(c1)N=CC2C(C)=O	16.1	16.1
CS(=O)(=O)c1ccnc(S)c1	CS(=O)(=O)c1cc[nH]c(=S)c1	2.2	2.5